Calculated isomers (isolated molecules, 298.15 K)

C6H8OSSi (±0.4 kcal/mol):

isomer: ΔH relative to the lowest isomer listed (kcal/mol)
- O=C([SiH3])Cc1cccs1: 0.0
- [SiH3]c1ccc([C@@H]2CO2)s1: 16.3

C15H15N (±0.3 kcal/mol):

- c1ccc(C[C@@H]2N[C@@H]2c2ccccc2)cc1: 0.0
- c1ccc(C[C@@H]2N[C@H]2c2ccccc2)cc1: 0.9

C5H6FN (±0.17 kcal/mol):

- C#CC/N=C/CF: 0.0
- C#CC/N=C\CF: 2.5